# Calculated tautomers (isolated molecules, 298.15 K, machine-learned potential, ±2 kJ/mol)

| tautomer A | tautomer B | ΔH (A to B) (kJ/mol) | ΔG (A to B) (kJ/mol) | B at equilibrium (%) |
| --- | --- | --- | --- | --- |
| COC(O)=C1CCCC(CN)O1 | COC(=O)C1CCCC(CN)O1 | -102 | -101 | >99 |